# Bonds broken and formed (calculated, gas phase, 298.15 K, bond dissociation enthalpies in kcal/mol, ±0.6 kcal/mol)

C=CC(CC(C)=O)OC(=O)CCCO + OO (hydrogen peroxide) -> OCCO (ethylene glycol) + C=CC(CC(C)=O)OC(=O)CO: ΔH -49.8 kcal/mol
  broken: C-C in C=CC(CC(C)=O)OC(=O)CCCO 87.5, O-O in OO (hydrogen peroxide) 50.1
  formed: C-O in OCCO (ethylene glycol) 95.7, C-O in C=CC(CC(C)=O)OC(=O)CO 91.7